Computed conformers (gas phase, atoms numbered as in the SMILES, hydrogens last, ±0.4 kJ/mol):

**CO[C@@H]1CC[C@@H](CN)C1**

conformer: shape | energy above the lowest (kJ/mol)
1: C1-O2-C3-C4 -74°; C5-C6-C7-N8 -180°; C6-C7-N8-H21 -58° | 0.00
2: C1-O2-C3-C4 -78°; C5-C6-C7-N8 -63°; C6-C7-N8-H21 -59° | 0.07
3: C1-O2-C3-C4 -165°; C5-C6-C7-N8 -179°; C6-C7-N8-H21 -59° | 0.15
4: C1-O2-C3-C4 -69°; C5-C6-C7-N8 -65°; C6-C7-N8-H21 -175° | 0.53
5: C1-O2-C3-C4 -171°; C5-C6-C7-N8 -63°; C6-C7-N8-H21 65° | 1.47

**C/N=C(/CCl)CC1CCC1**

1: N2-C3-C4-Cl5 120°; N2-C3-C6-C7 92°; C3-C6-C7-C8 72° | 0.00
2: N2-C3-C4-Cl5 128°; N2-C3-C6-C7 127°; C3-C6-C7-C8 -167° | 0.54
3: N2-C3-C4-Cl5 -130°; N2-C3-C6-C7 -121°; C3-C6-C7-C8 164° | 2.80
4: N2-C3-C4-Cl5 110°; N2-C3-C6-C7 86°; C3-C6-C7-C8 57° | 3.96

**CC(C)[C@@H]1[C@@H](N)[C@@H](NN)OCN1C(=O)Nc1ccno1**

1: C1-C2-C4-C5 69°; C4-C5-N6-H30 -162°; C5-C7-N8-N9 -179°; C7-N8-N9-H34 -34°; C11-N12-C13-O14 142° | 0.00
2: C1-C2-C4-C5 -56°; C4-C5-N6-H30 -78°; C5-C7-N8-N9 76°; C7-N8-N9-H34 77°; C11-N12-C13-O14 170° | 16.77
3: C1-C2-C4-C5 -53°; C4-C5-N6-H30 -160°; C5-C7-N8-N9 -166°; C7-N8-N9-H34 -82°; C11-N12-C13-O14 -3° | 18.22
4: C1-C2-C4-C5 68°; C4-C5-N6-H30 86°; C5-C7-N8-N9 -169°; C7-N8-N9-H34 157°; C11-N12-C13-O14 2° | 18.66
5: C1-C2-C4-C5 69°; C4-C5-N6-H30 -80°; C5-C7-N8-N9 -74°; C7-N8-N9-H34 -84°; C11-N12-C13-O14 -7° | 25.71

**CC(C)[C@@H]1[C@@H](N)[C@H](NN)OCN1C(=O)Nc1ccno1**

1: C1-C2-C4-C5 169°; C4-C5-N6-H30 -179°; C5-C7-N8-N9 173°; C7-N8-N9-H34 80°; C11-N12-C13-O14 1° | 0.00
2: C1-C2-C4-C5 -68°; C4-C5-N6-H30 65°; C5-C7-N8-N9 -179°; C7-N8-N9-H34 -85°; C11-N12-C13-O14 -7° | 6.24
3: C1-C2-C4-C5 69°; C4-C5-N6-H30 -176°; C5-C7-N8-N9 -179°; C7-N8-N9-H34 -85°; C11-N12-C13-O14 -15° | 12.72
4: C1-C2-C4-C5 -178°; C4-C5-N6-H30 -176°; C5-C7-N8-N9 75°; C7-N8-N9-H34 87°; C11-N12-C13-O14 -1° | 14.48
5: C1-C2-C4-C5 171°; C4-C5-N6-H30 169°; C5-C7-N8-N9 66°; C7-N8-N9-H34 91°; C11-N12-C13-O14 166° | 20.89

**CC(C)[C@@H]1[C@H](N)[C@@H](NN)OCN1C(=O)Nc1ccno1**

1: C1-C2-C4-C5 -81°; C4-C5-N6-H30 -176°; C5-C7-N8-N9 -178°; C7-N8-N9-H34 86°; C11-N12-C13-O14 175° | 0.00
2: C1-C2-C4-C5 175°; C4-C5-N6-H30 147°; C5-C7-N8-N9 176°; C7-N8-N9-H34 -28°; C11-N12-C13-O14 38°; hydrogen bond N15-H···N6 2.05 Å | 1.51
3: C1-C2-C4-C5 179°; C4-C5-N6-H30 53°; C5-C7-N8-N9 -167°; C7-N8-N9-H34 33°; C11-N12-C13-O14 -138° | 9.14
4: C1-C2-C4-C5 140°; C4-C5-N6-H30 -175°; C5-C7-N8-N9 -173°; C7-N8-N9-H34 -79°; C11-N12-C13-O14 -178° | 18.64
5: C1-C2-C4-C5 71°; C4-C5-N6-H30 156°; C5-C7-N8-N9 -165°; C7-N8-N9-H34 -47°; C11-N12-C13-O14 -7° | 32.39

**N[C@@H](Cc1cccs1)c1ccncc1**

1: H15-N1-C2-C3 174°; N1-C2-C3-C4 -61°; C2-C3-C4-C5 103°; N1-C2-C9-C10 148° | 0.00
2: H15-N1-C2-C3 -180°; N1-C2-C3-C4 -179°; C2-C3-C4-C5 79°; N1-C2-C9-C10 143° | 4.20
3: H15-N1-C2-C3 -61°; N1-C2-C3-C4 68°; C2-C3-C4-C5 91°; N1-C2-C9-C10 -32° | 4.74
4: H15-N1-C2-C3 67°; N1-C2-C3-C4 60°; C2-C3-C4-C5 79°; N1-C2-C9-C10 -12° | 7.36
5: H15-N1-C2-C3 -179°; N1-C2-C3-C4 69°; C2-C3-C4-C5 -73°; N1-C2-C9-C10 153° | 7.61